**Computed conformers of Cc1ccc([C@H](CS)C(=O)O)cc1 (gas phase, atoms numbered as in the SMILES, hydrogens last, ±0.4 kJ/mol)**

conformer: shape | relative energy (kJ/mol)
1: C4-C5-C6-C7 64°; C5-C6-C7-S8 65°; C6-C7-S8-H22 -61°; C5-C6-C9-O10 95°; C6-C9-O11-H23 177° | 0.0
2: C4-C5-C6-C7 -115°; C5-C6-C7-S8 176°; C6-C7-S8-H22 -72°; C5-C6-C9-O10 85°; C6-C9-O11-H23 177° | 1.5
3: C4-C5-C6-C7 58°; C5-C6-C7-S8 66°; C6-C7-S8-H22 -61°; C5-C6-C9-O10 -96°; C6-C9-O11-H23 -178° | 5.2
4: C4-C5-C6-C7 -121°; C5-C6-C7-S8 180°; C6-C7-S8-H22 -63°; C5-C6-C9-O10 -99°; C6-C9-O11-H23 -179° | 6.1
5: C4-C5-C6-C7 -111°; C5-C6-C7-S8 168°; C6-C7-S8-H22 154°; C5-C6-C9-O10 82°; C6-C9-O11-H23 177° | 7.1